# Enthalpies of isomers, computed (gas phase, 298.15 K)

## C14H19F3N4OS (±0.3 kcal/mol)

| isomer | ΔH relative to the lowest isomer listed (kcal/mol) |
| --- | --- |
| CSc1nnnn1[C@@H](C[C@@H]1[C@H]2CCC[C@H](C(C)=O)[C@H]21)C(F)(F)F | 0.0 |
| CSc1nnnn1[C@@H](C[C@@H]1[C@H]2CCC[C@@H](C(C)=O)[C@@H]21)C(F)(F)F | 27.8 |

## C14H12OS (±0.7 kcal/mol)

| isomer | ΔH relative to the lowest isomer listed (kcal/mol) |
| --- | --- |
| O=C(CS)c1cccc(-c2ccccc2)c1 | 0.0 |
| O=C(Cc1ccccc1)c1cccc(S)c1 | 1.6 |
| CSc1ccc(C(=O)c2ccccc2)cc1 | 2.4 |
| CC(=O)/C=C/c1cccc(-c2cccs2)c1 | 12.1 |
| S/C=C/c1cccc(Oc2ccccc2)c1 | 21.3 |
| C(=C\[C@@H]1CO1)/c1cccc(-c2cccs2)c1 | 43.1 |
| CC#Cc1ccc(-c2ccc(OC)cc2)s1 | 47.2 |
| C(=C/C=C/c1cccs1)/C=C/c1ccco1 | 47.5 |
| C(=CCOc1ccccc1)=Cc1cccs1 | 52.7 |
| COc1ccc(C#CCc2cccs2)cc1 | 53.5 |
| COc1ccc(CC#Cc2cccs2)cc1 | 53.7 |
| C#CCc1ccc(-c2ccc(OC)cc2)s1 | 54.5 |

## C12H13FO2S3 (±0.3 kcal/mol)

| isomer | ΔH relative to the lowest isomer listed (kcal/mol) |
| --- | --- |
| F[C@@H](Oc1ccccc1)[C@@H]1O[C@H]2SCS[C@H]2CS1 | 0.0 |
| F[C@@H](Oc1ccccc1)[C@@H]1O[C@@H]2SCS[C@@H]2CS1 | 0.7 |
| F[C@@H](Oc1ccccc1)[C@@H]1O[C@@H]2SCS[C@H]2CS1 | 1.8 |
| F[C@@H](Oc1ccccc1)[C@@H]1O[C@H]2SCS[C@@H]2CS1 | 4.3 |

## C10H18F3N (±0.6 kcal/mol)

| isomer | ΔH relative to the lowest isomer listed (kcal/mol) |
| --- | --- |
| CC[C@@H]1CC[C@@H](C(F)(F)F)[C@H](CN)C1 | 0.0 |
| CC(C)(C)[C@@H]1CCC[C@H](C(F)(F)F)N1 | 1.2 |
| CC(C)(C)C1CCN(C(F)(F)F)CC1 | 2.3 |
| CC(C)(C)N1CCC(C(F)(F)F)CC1 | 6.8 |